Reaction enthalpies from bond strengths, computed (gas phase, 298.15 K, bond dissociation enthalpies in kJ/mol, ±2 kJ/mol)

FC(F)(F)C1CC1C=CBr + ammonia (N) -> NF + FC(F)C1CC1C=CBr; broken F-C in FC(F)(F)C1CC1C=CBr 527.5, N-H in ammonia (N) 448.6; formed F-N in NF 291.8, C-H in FC(F)C1CC1C=CBr 417.7; ΔH 976.1 - 709.5 = 266.6 kJ/mol

O=Cc1cscc1-c1ccccc1 + hydrogen fluoride (F) -> Fc1cscc1-c1ccccc1 + formaldehyde (C=O); broken C-C in O=Cc1cscc1-c1ccccc1 417.6, F-H in hydrogen fluoride (F) 570.3; formed C-F in Fc1cscc1-c1ccccc1 521.4, C-H in formaldehyde (C=O) 368.5; ΔH 987.9 - 889.9 = 98.0 kJ/mol

CSc1cccnc1-c1ccc([N+](=O)[O-])cc1 + water (O) -> methanol (CO) + O=[N+]([O-])c1ccc(-c2ncccc2S)cc1; broken C-S in CSc1cccnc1-c1ccc([N+](=O)[O-])cc1 286.8, O-H in water (O) 496.4; formed C-O in methanol (CO) 384.1, S-H in O=[N+]([O-])c1ccc(-c2ncccc2S)cc1 340.5; ΔH 783.2 - 724.6 = 58.6 kJ/mol

N#CCSCCO + hydrogen fluoride (F) -> OCCSCF + hydrogen cyanide (C#N); broken C-C in N#CCSCCO 463.9, F-H in hydrogen fluoride (F) 570.3; formed C-F in OCCSCF 440.5, C-H in hydrogen cyanide (C#N) 528.3; ΔH 1034.2 - 968.8 = 65.4 kJ/mol